Computed acidities (isolated molecules, 298.15 K, from a machine-learned potential, ±2 kJ/mol)

**CC(=O)NNc1cc(C(F)F)ncn1**

| ion formed | atom | deprotonation enthalpy (kJ/mol) |
| --- | --- | --- |
| CC(=O)N[N-]c1cc(C(F)F)ncn1 | N | 1365 |
| CC(=O)[N-]Nc1cc(C(F)F)ncn1 | N | 1372 |
| [CH2-]C(=O)NNc1cc(C(F)F)ncn1 | C | 1492 |

**CC(=O)COc1cccc(N)c1**

| ion formed | atom | deprotonation enthalpy (kJ/mol) |
| --- | --- | --- |
| CC(=O)[CH-]Oc1cccc(N)c1 | C | 1500 |
| [CH2-]C(=O)COc1cccc(N)c1 | C | 1505 |
| CC(=O)COc1cccc([NH-])c1 | N | 1511 |

**CS(=O)(=O)CC(=O)OCN**

| ion formed | atom | deprotonation enthalpy (kJ/mol) |
| --- | --- | --- |
| CS(=O)(=O)[CH-]C(=O)OCN | C | 1414 |
| [CH2-]S(=O)(=O)CC(=O)OCN | C | 1497 |